Conformers (calculated, isolated molecules, atoms numbered as in the SMILES, hydrogens last, machine-learned potential, ±0.4 kJ/mol):

CC(C)[C@@H]1SCC[C@@H]2CCN[C@H]21

| conformer | shape | ΔE (kJ/mol) |
| --- | --- | --- |
| 1 | C1-C2-C4-S5 64°; C2 on C4 equatorial; C9 on C8 equatorial; N11 on C12 equatorial | 0.0 |
| 2 | C1-C2-C4-S5 -156°; C2 on C4 equatorial; C9 on C8 equatorial; N11 on C12 equatorial | 4.5 |
| 3 | C1-C2-C4-S5 -32°; C2 on C4 equatorial; C9 on C8 equatorial; N11 on C12 equatorial | 11.3 |
| 4 | C1-C2-C4-S5 59° | 19.7 |
| 5 | C1-C2-C4-S5 -64° | 22.6 |

CC(C)[C@@H]1SCC[C@H]2CCN[C@@H]21

| conformer | shape | ΔE (kJ/mol) |
| --- | --- | --- |
| 1 | C1-C2-C4-S5 -76°; C2 on C4 axial; C9 on C8 equatorial; N11 on C12 equatorial | 0.0 |
| 2 | C1-C2-C4-S5 57°; C2 on C4 axial; C9 on C8 equatorial; N11 on C12 equatorial | 2.5 |
| 3 | C1-C2-C4-S5 169°; C2 on C4 axial; C9 on C8 equatorial; N11 on C12 equatorial | 5.3 |
| 4 | C1-C2-C4-S5 81°; C2 on C4 axial; C9 on C8 equatorial; N11 on C12 equatorial | 8.0 |
| 5 | C1-C2-C4-S5 81°; C2 on C4 axial; C9 on C8 equatorial; N11 on C12 equatorial | 12.9 |

CC(C)[C@@H]1SCC[C@H]2CCN[C@H]21

| conformer | shape | ΔE (kJ/mol) |
| --- | --- | --- |
| 1 | C1-C2-C4-S5 -66°; C2 on C4 equatorial; C9 on C8 axial; N11 on C12 equatorial | 0.0 |
| 2 | C1-C2-C4-S5 -63° | 3.1 |
| 3 | C1-C2-C4-S5 53° | 6.9 |
| 4 | C1-C2-C4-S5 167° | 7.7 |
| 5 | C1-C2-C4-S5 81° | 9.5 |

C1CN[C@@H]2CCC[C@@]23CCOC[C@@H]3C1

| conformer | shape | ΔE (kJ/mol) |
| --- | --- | --- |
| 1 | C7 on C8 axial; C4 on C8 equatorial; C14 on C13 equatorial | 0.0 |
| 2 | C7 on C8 axial; C4 on C8 equatorial; C14 on C13 equatorial | 9.1 |
| 3 | differs in other angles | 19.3 |
| 4 | differs in other angles | 28.7 |

C1CN[C@@H]2CCC[C@@]23CCOC[C@H]3C1

| conformer | shape | ΔE (kJ/mol) |
| --- | --- | --- |
| 1 | C7 on C8 axial; C4 on C8 equatorial; C14 on C13 axial | 0.0 |
| 2 | C7 on C8 equatorial; C4 on C8 axial; C14 on C13 equatorial | 13.0 |
| 3 | differs in other angles | 15.8 |

C1CN[C@@H]2CCC[C@]23CCOC[C@@H]3C1

| conformer | shape | ΔE (kJ/mol) |
| --- | --- | --- |
| 1 | C7 on C8 axial; C4 on C8 equatorial; C14 on C13 axial | 0.0 |
| 2 | C7 on C8 axial; C4 on C8 equatorial; C14 on C13 axial | 10.1 |
| 3 | differs in other angles | 16.9 |
| 4 | differs in other angles | 21.8 |